**Enthalpies of isomers (calculated, isolated molecules, 298.15 K, ±0.011 eV)**

C11H11ClO3

| isomer | relative enthalpy (eV) |
| --- | --- |
| O=C(O)CC/C(O)=C\c1ccc(Cl)cc1 | 0.113 |
| O=C(O)CC/C(O)=C/c1ccc(Cl)cc1 | 0.000 |

C12H14N2O

| isomer | relative enthalpy (eV) |
| --- | --- |
| CN(C)C/C(O)=C\c1ccc(C#N)cc1 | 0.118 |
| CN(C)C/C(O)=C/c1ccc(C#N)cc1 | 0.000 |

C6H12BNO3

| isomer | relative enthalpy (eV) |
| --- | --- |
| C=C[C@@H]1CCO[C@H](B(O)O)N1 | 1.929 |
| O=COB(O)N1CCCCC1 | 0.000 |